Computed conformers (gas phase, atoms numbered as in the SMILES, hydrogens last, ±0.004 eV):

**C[C@H]([C@H]1C[C@@H]1C(F)(F)F)n1cc2nccnc2n1**

{"conformer": "1", "shape": "C1-C2-C3-C4 -146°; C4-C5-C6-F7 -35°; C1-C2-N10-C11 -132°", "delta_e_ev": 0.000}
{"conformer": "2", "shape": "C1-C2-C3-C4 94°; C4-C5-C6-F7 -34°; C1-C2-N10-C11 40°", "delta_e_ev": 0.027}
{"conformer": "3", "shape": "C1-C2-C3-C4 89°; C4-C5-C6-F7 -155°; C1-C2-N10-C11 -122°", "delta_e_ev": 0.027}
{"conformer": "4", "shape": "C1-C2-C3-C4 -157°; C4-C5-C6-F7 88°; C1-C2-N10-C11 33°", "delta_e_ev": 0.042}
{"conformer": "5", "shape": "C1-C2-C3-C4 -43°; C4-C5-C6-F7 -153°; C1-C2-N10-C11 -127°", "delta_e_ev": 0.079}

**C[C@H]([C@@H]1C[C@@H]1C(F)(F)F)n1cc2nccnc2n1**

{"conformer": "1", "shape": "C1-C2-C3-C4 160°; C4-C5-C6-F7 92°; C1-C2-N10-C11 -119°", "delta_e_ev": 0.000}
{"conformer": "2", "shape": "C1-C2-C3-C4 161°; C4-C5-C6-F7 -145°; C1-C2-N10-C11 35°", "delta_e_ev": 0.049}

**C[C@H]([C@@H]1C[C@H]1P(C)C)N(CCO)c1nnc([N+](=O)[O-])nc1[N+](=O)[O-]**

{"conformer": "1", "shape": "C1-C2-C3-C4 160°; C4-C5-P6-C7 163°; C1-C2-N9-C10 72°; C2-N9-C10-C11 111°; N9-C10-C11-O12 -180°", "delta_e_ev": 0.000}
{"conformer": "2", "shape": "C1-C2-C3-C4 157°; C4-C5-P6-C7 -70°; C1-C2-N9-C10 69°; C2-N9-C10-C11 -128°; N9-C10-C11-O12 62°", "delta_e_ev": 0.008}
{"conformer": "3", "shape": "C1-C2-C3-C4 49°; C4-C5-P6-C7 168°; C1-C2-N9-C10 69°; C2-N9-C10-C11 -117°; N9-C10-C11-O12 179°", "delta_e_ev": 0.030}
{"conformer": "4", "shape": "C1-C2-C3-C4 48°; C4-C5-P6-C7 37°; C1-C2-N9-C10 72°; C2-N9-C10-C11 -127°; N9-C10-C11-O12 61°", "delta_e_ev": 0.048}
{"conformer": "5", "shape": "C1-C2-C3-C4 32°; C4-C5-P6-C7 162°; C1-C2-N9-C10 -141°; C2-N9-C10-C11 -118°; N9-C10-C11-O12 60°", "delta_e_ev": 0.066}

**C[C@H]([C@@H]1C[C@@H]1P(C)C)N(CCO)c1nnc([N+](=O)[O-])nc1[N+](=O)[O-]**

{"conformer": "1", "shape": "C1-C2-C3-C4 161°; C4-C5-P6-C7 -175°; C1-C2-N9-C10 69°; C2-N9-C10-C11 -128°; N9-C10-C11-O12 62°", "delta_e_ev": 0.000}
{"conformer": "2", "shape": "C1-C2-C3-C4 167°; C4-C5-P6-C7 -173°; C1-C2-N9-C10 67°; C2-N9-C10-C11 -109°; N9-C10-C11-O12 -57°; hydrogen bond O12-H···N14 2.23 Å", "delta_e_ev": 0.059}
{"conformer": "3", "shape": "C1-C2-C3-C4 158°; C4-C5-P6-C7 79°; C1-C2-N9-C10 66°; C2-N9-C10-C11 124°; N9-C10-C11-O12 -71°", "delta_e_ev": 0.098}
{"conformer": "4", "shape": "C1-C2-C3-C4 166°; C4-C5-P6-C7 180°; C1-C2-N9-C10 -93°; C2-N9-C10-C11 -86°; N9-C10-C11-O12 59°", "delta_e_ev": 0.101}